# Geometry, computed (gas phase, Å, at the energy minimum)

34
C14H11ClN6OS
S 2.1545 5.0947 4.2609
C -1.7950 -3.7844 -2.1901
C -1.0717 -2.5930 -2.0943
H 1.9588 -3.8969 -1.3364
H -1.7438 -5.9170 -2.0652
H 0.6690 -6.0058 -1.4915
N -1.7403 -1.3922 -2.3604
C 2.4802 3.4350 4.0227
H 3.1938 2.9011 4.6251
C -0.7195 0.0777 -0.6991
C 1.0271 5.0505 2.9849
N -2.3073 0.7946 -2.3729
H 0.4743 5.9258 2.6853
H -2.5203 -1.4251 -2.9957
H 0.8791 -1.7401 -1.7689
N 0.1359 1.7950 0.8336
N -2.2435 2.0354 -1.8990
C -0.6412 1.3713 -0.2298
N 1.7306 1.6557 2.5325
C 1.7103 2.9659 2.9910
C 0.9042 -3.8721 -1.5714
H 0.0730 2.7734 1.1077
C 0.2915 -2.6452 -1.7983
H -2.8522 -3.7438 -2.4171
C -1.5626 -0.1550 -1.7968
C 0.1831 -5.0564 -1.6626
H -0.1680 -0.7094 -0.2193
H 2.3679 1.0229 2.9840
O 1.2640 -0.1537 1.2876
C 1.0376 1.0195 1.5117
N 0.8879 3.8874 2.4077
C -1.1687 -5.0054 -1.9858
C -1.4511 2.3184 -0.8989
Cl -1.4376 3.9710 -0.3810
SMILES: O=C(Nc1cscn1)Nc1cc(Nc2ccccc2)nnc1Cl

21
C6H5BN4O3S2
C -4.7008 -1.1942 -1.0426
O 1.7795 1.7023 1.1617
C -0.4906 0.3099 0.1019
O 0.7770 -0.1273 -0.0563
H 0.8496 1.9720 1.2331
H -5.4427 -1.8536 -1.4632
C -2.7399 -0.4173 -0.4821
O -0.8076 1.3318 0.6793
B 1.8724 0.5590 0.4677
S 5.0227 -1.5224 -0.5132
C 3.2753 -0.0712 0.2179
H -0.9764 -1.3724 -0.9205
H 4.6265 1.3575 1.2649
N -1.3525 -0.5532 -0.4737
N -3.4203 -1.4293 -1.1011
S -5.1438 0.2509 -0.2430
C -3.4926 0.5906 0.0490
N 3.4358 -1.1998 -0.4783
N 5.5747 -0.2569 0.3461
H -3.1592 1.4677 0.5695
C 4.5127 0.4558 0.6828
SMILES: O=C(Nc1cscn1)OB(O)c1cnsn1

30
C11H12N4O2S
C 2.1683 -1.9667 -0.8110
H -2.4756 2.0857 -0.3170
C -1.8231 -1.1364 -0.6254
C 0.8824 -2.1635 -0.1136
H -2.2527 1.1896 -2.8658
S 1.4661 3.9774 3.1587
H -2.0564 -0.0805 1.2704
H 2.6538 1.8603 2.6966
H 3.0650 -1.9958 -0.2117
C 1.0187 2.3951 1.3262
H -1.7198 -1.2610 -2.7265
N 0.1177 3.4125 1.1886
H 0.7096 -0.4071 -1.4458
H 0.8992 -2.3156 0.9609
N 0.2322 4.3280 2.0901
N -1.8953 -0.6909 -1.9199
O 2.4522 -0.0329 1.3279
C 1.2663 -0.7731 -0.5959
H -2.0751 -3.2586 -0.8033
N 0.9464 1.3849 0.3807
H 2.2364 -2.3378 -1.8216
C -2.0569 -0.0573 0.1936
C 1.6330 0.2028 0.4550
H 0.1658 1.4500 -0.2575
C 1.8736 2.5318 2.3911
C -2.2666 1.0794 -0.6367
C -2.1504 0.6542 -1.9391
H -1.4783 -2.6903 0.7635
C -1.4231 -2.5349 -0.3166
O -0.1132 -2.8494 -0.7958
SMILES: O=C(Nc1csnn1)[C@H]1C[C@@H]1OCc1ccc[nH]1

30
C9H12N4O2S3
O -0.7894 -3.4332 0.5600
S -1.4647 0.4359 1.3412
H 0.6626 1.2429 0.8178
H 0.3183 -1.0837 0.8213
H -1.5085 2.8943 -1.2771
H -1.3482 -3.4271 -1.4243
H 0.2774 -2.7799 -1.0951
H 0.0798 -0.0784 -1.4204
S -2.8101 -2.5302 2.1473
C 0.3646 2.5852 -0.7032
C -1.0774 -2.4760 1.5716
H -0.4293 -2.6898 2.4158
C -1.3261 -1.4329 -0.5101
H -2.7422 -3.8214 2.4902
C -0.7576 -2.8146 -0.7477
H -2.4117 -1.5214 -0.4168
O 0.8056 3.5075 -1.3622
N 1.1325 1.7874 0.1048
C -0.7717 -1.1606 0.8793
S 4.9185 2.3972 0.1831
H 3.1347 3.5706 -1.0627
C -0.9993 -0.1920 -1.3056
N -0.9783 2.2655 -0.6986
N 3.1006 1.0155 1.0781
C 2.5071 1.9095 0.2344
C -1.5604 0.9707 -0.4546
H -2.6223 1.0851 -0.6587
C 3.3732 2.7827 -0.3732
N 4.3810 1.1546 1.1585
H -1.4588 -0.1634 -2.2929
SMILES: O=C(Nc1csnn1)N[C@H]1C[C@H]2CO[C@H](S)[C@@H]2S1

30
C9H12N4O2S3
N -1.4817 4.2739 -1.1087
O 0.1451 1.8627 1.8787
S -1.9931 5.7002 0.8188
H -0.7757 -0.9112 1.8771
H -0.9046 3.9293 2.1558
C -0.2009 -2.4686 0.4521
N -0.4025 2.3866 -0.2740
C 0.1037 -1.4862 1.5840
C 0.1700 1.5872 0.6915
N 0.7747 0.4707 0.1883
S 2.4027 -1.6729 0.3286
N -2.0345 5.4040 -0.8221
C -1.0037 3.6081 -0.0176
C -1.1049 -1.8923 -0.6559
H 1.7058 -0.0620 1.9475
H -0.2900 2.1629 -1.2483
C 0.7217 -2.5476 -1.7812
O -0.2365 -1.4962 -1.7170
H 2.6854 -1.3625 -2.1808
C 1.2168 -0.5548 1.1118
H -1.6704 -1.0182 -0.3418
H -1.7971 -2.6527 -1.0272
H 0.4607 -2.0300 2.4579
H 0.2246 -3.4524 -2.1526
C -1.1978 4.2557 1.1761
H 0.5378 0.1516 -0.7418
H 1.4644 -3.8094 -0.1717
S 2.0063 -2.2076 -2.9704
C 1.1157 -2.7895 -0.3111
H -0.6419 -3.3788 0.8541
SMILES: O=C(Nc1csnn1)N[C@H]1C[C@H]2CO[C@@H](S)[C@H]2S1

20
C8H6N4OS
C -0.0633 -1.0575 0.0215
C -1.0979 3.3380 -0.0759
N 1.1900 3.5058 0.1331
S -0.7556 4.9894 -0.0355
H 1.3499 1.0870 0.0876
H -1.8553 -1.8141 -0.8655
O -1.7553 0.5909 -0.1913
H -2.0760 2.9057 -0.1704
C -0.5716 0.3437 -0.0475
N 0.8916 4.7595 0.1120
C -0.8876 -2.0714 -0.4598
C 0.8175 -3.6247 0.1532
H 1.1999 -4.6350 0.2152
H 1.8287 -0.6703 0.9974
H -1.0383 -4.1961 -0.7650
N 0.3737 1.3247 0.0532
C 1.1685 -1.4142 0.5670
N 1.6135 -2.6697 0.6375
C -0.4364 -3.3783 -0.3980
C 0.1041 2.6864 0.0312
SMILES: O=C(Nc1csnn1)c1cccnc1